Bond dissociation enthalpies (calculated, isolated molecules, 298.15 K, ±2 kJ/mol)

**COC(=O)c1cc(C)n[nH]1**

bond: radicals formed, bond dissociation enthalpy (kJ/mol)
- C-O: [CH3] + Cc1cc(C([O])=O)[nH]n1, 376.3
- C-H: [CH2]c1cc(C(=O)OC)[nH]n1 + [H], 385.8
- C-H: [CH2]OC(=O)c1cc(C)n[nH]1 + [H], 415.3
- C-O: C[O] + Cc1cc([C]=O)[nH]n1, 425.3
- N-H: COC(=O)C1=CC(C)=N[N]1 + [H], 455.7
- C-C: COC(=O)c1c[c]n[nH]1 + [CH3], 459.9
- C-C: CO[C]=O + Cc1c[c][nH]n1, 480.1
- C-H: COC(=O)c1[c]c(C)n[nH]1 + [H], 505.4

**COC(=O)c1cc(C2CC2)[nH]n1**

- C-O: [CH3] + [O]C(=O)c1cc(C2CC2)[nH]n1, 366.4
- C-H: COC(=O)c1cc([C]2CC2)[nH]n1 + [H], 411.7
- C-H: [CH2]OC(=O)c1cc(C2CC2)[nH]n1 + [H], 414.1
- C-O: C[O] + O=[C]c1cc(C2CC2)[nH]n1, 416.3
- N-H: COC(=O)C1=N[N]C(C2CC2)=C1 + [H], 427.5
- C-H: COC(=O)c1cc(C2[CH]C2)[nH]n1 + [H], 454.3
- C-C: CO[C]=O + [c]1cc(C2CC2)[nH]n1, 463.0
- C-C: COC(=O)c1c[c][nH]n1 + [CH]1CC1, 504.3
- C-H: COC(=O)c1[c]c(C2CC2)[nH]n1 + [H], 508.9

**COC(=O)c1cc(F)n[nH]1**

- C-O: [CH3] + [O]C(=O)c1cc(F)n[nH]1, 382.0
- C-H: [CH2]OC(=O)c1cc(F)n[nH]1 + [H], 417.2
- C-O: C[O] + O=[C]c1cc(F)n[nH]1, 428.5
- N-H: COC(=O)C1=CC(F)=N[N]1 + [H], 456.1
- C-C: CO[C]=O + Fc1c[c][nH]n1, 479.9
- C-H: COC(=O)c1[c]c(F)n[nH]1 + [H], 514.7
- C-F: COC(=O)c1c[c]n[nH]1 + [F], 541.9

**COC(=O)c1cc(N(C)C)n[nH]1**

- C-N: C[N]c1cc(C(=O)OC)[nH]n1 + [CH3], 300.3
- C-O: [CH3] + CN(C)c1cc(C([O])=O)[nH]n1, 376.6
- C-H: [CH2]N(C)c1cc(C(=O)OC)[nH]n1 + [H], 383.0
- N-H: COC(=O)C1=CC(N(C)C)=N[N]1 + [H], 383.3
- C-H: [CH2]OC(=O)c1cc(N(C)C)n[nH]1 + [H], 415.6
- C-O: C[O] + CN(C)c1cc([C]=O)[nH]n1, 424.9
- C-N: COC(=O)c1c[c]n[nH]1 + C[N]C, 427.8
- C-C: CO[C]=O + CN(C)c1c[c][nH]n1, 480.7
- C-H: COC(=O)c1[c]c(N(C)C)n[nH]1 + [H], 505.3

**COC(=O)c1cc(OC(C)=O)[nH]n1**

- C-O: COC(=O)c1cc([O])[nH]n1 + C[C]=O, 283.4
- C-O: [CH3] + CC(=O)Oc1cc(C([O])=O)n[nH]1, 368.2
- C-C: COC(=O)c1cc(O[C]=O)[nH]n1 + [CH3], 406.1
- C-H: [CH2]C(=O)Oc1cc(C(=O)OC)n[nH]1 + [H], 410.8
- C-O: C[O] + CC(=O)Oc1cc([C]=O)n[nH]1, 417.5
- C-H: [CH2]OC(=O)c1cc(OC(C)=O)[nH]n1 + [H], 417.9
- N-H: COC(=O)C1=N[N]C(OC(C)=O)=C1 + [H], 433.9
- C-O: COC(=O)c1c[c][nH]n1 + CC([O])=O, 442.8
- C-C: CO[C]=O + CC(=O)Oc1c[c]n[nH]1, 462.5
- C-H: COC(=O)c1[c]c(OC(C)=O)[nH]n1 + [H], 514.5

**COC(=O)c1cc(OC(C)=O)n[nH]1**

- C-O: COC(=O)c1cc([O])n[nH]1 + C[C]=O, 316.1
- C-O: [CH3] + CC(=O)Oc1cc(C([O])=O)[nH]n1, 380.0
- C-C: COC(=O)c1cc(O[C]=O)n[nH]1 + [CH3], 395.2
- C-H: [CH2]C(=O)Oc1cc(C(=O)OC)[nH]n1 + [H], 411.3
- C-H: [CH2]OC(=O)c1cc(OC(C)=O)n[nH]1 + [H], 416.6
- C-O: C[O] + CC(=O)Oc1cc([C]=O)[nH]n1, 427.1
- C-O: COC(=O)c1c[c]n[nH]1 + CC([O])=O, 436.8
- N-H: COC(=O)C1=CC(OC(C)=O)=N[N]1 + [H], 445.9
- C-C: CO[C]=O + CC(=O)Oc1c[c][nH]n1, 480.9
- C-H: COC(=O)c1[c]c(OC(C)=O)n[nH]1 + [H], 510.1